Vibrations (calculated, gas phase, harmonic)

O/N=C(/N=N\c1nnc[nH]1)c1sccc1B(O)O, C7H7BN6O3S

Harmonic vibrations (cm^-1): 27, 44, 78, 90, 106, 120, 134, 147, 155, 199, 230, 257, 292, 315, 346, 376, 427, 473, 489, 534, 546, 568, 576, 594, 614, 648, 663, 680, 697, 703, 739, 758, 806, 847, 850, 869, 908, 918, 969, 1012, 1039, 1042, 1058, 1064, 1103, 1110, 1130, 1193, 1226, 1237, 1352, 1353, 1383, 1405, 1445, 1448, 1453, 1496, 1538, 1565, 1598, 1674, 3221, 3249, 3286, 3602, 3660, 3834, 3852
Zero-point energy: 4.551 eV
Entropy at 298.15 K (vibrations below 60 cm^-1 counted as 60): 532.1 J/(mol K)
Rotational constants (GHz): 0.603, 0.310, 0.248

O/N=C(\N=N/c1nnc[nH]1)c1sccc1B(O)O, C7H7BN6O3S

Harmonic vibrations (cm^-1): 31, 53, 70, 96, 101, 115, 137, 147, 171, 186, 244, 269, 307, 322, 354, 374, 410, 459, 472, 508, 526, 541, 571, 576, 622, 652, 678, 690, 695, 738, 751, 756, 807, 847, 848, 904, 910, 911, 929, 969, 1013, 1034, 1044, 1068, 1094, 1107, 1115, 1187, 1234, 1279, 1337, 1362, 1376, 1402, 1448, 1460, 1470, 1513, 1545, 1560, 1580, 1635, 3204, 3248, 3285, 3663, 3667, 3838, 3894
Zero-point energy: 4.551 eV
Entropy at 298.15 K (vibrations below 60 cm^-1 counted as 60): 532.4 J/(mol K)
Rotational constants (GHz): 0.625, 0.310, 0.248

NC[SiH2]CBr, C2H8BrNSi

Harmonic vibrations (cm^-1): 49, 114, 132, 197, 251, 296, 502, 566, 647, 696, 714, 761, 810, 868, 927, 956, 1060, 1083, 1105, 1159, 1270, 1356, 1430, 1482, 1662, 2219, 2257, 2995, 3078, 3094, 3165, 3504, 3589
Zero-point energy: 2.727 eV
Entropy at 298.15 K (vibrations below 60 cm^-1 counted as 60): 371.5 J/(mol K)
Rotational constants (GHz): 4.403, 1.121, 1.012

O=C(O)c1ccc(CF)[nH]1, C6H6FNO2

Harmonic vibrations (cm^-1): 39, 82, 124, 149, 199, 305, 394, 436, 526, 554, 581, 638, 651, 700, 759, 780, 815, 890, 978, 1006, 1007, 1038, 1063, 1146, 1205, 1252, 1289, 1309, 1397, 1402, 1469, 1486, 1513, 1546, 1620, 1784, 3067, 3131, 3253, 3273, 3648, 3780
Zero-point energy: 3.241 eV
Entropy at 298.15 K (vibrations below 60 cm^-1 counted as 60): 394.0 J/(mol K)
Rotational constants (GHz): 3.098, 0.752, 0.627

CP(C)[C@H]1C[C@@H]2CC[C@H](S[C@H]3CNCSC3)CC[C@@H]21, C15H28NPS2

Harmonic vibrations (cm^-1): 9, 29, 36, 39, 47, 90, 116, 138, 153, 168, 189, 195, 202, 213, 216, 232, 254, 262, 281, 312, 331, 344, 354, 362, 368, 410, 418, 444, 512, 529, 557, 617, 684, 689, 729, 734, 748, 773, 781, 806, 820, 836, 837, 850, 857, 868, 879, 879, 900, 922, 931, 941, 962, 982, 1007, 1010, 1018, 1028, 1038, 1057, 1073, 1088, 1116, 1118, 1135, 1140, 1157, 1173, 1176, 1191, 1207, 1234, 1243, 1250, 1259, 1267, 1268, 1276, 1287, 1304, 1312, 1313, 1319, 1321, 1328, 1339, 1340, 1347, 1367, 1377, 1384, 1387, 1393, 1396, 1465, 1466, 1468, 1471, 1476, 1480, 1482, 1487, 1492, 1494, 1495, 1505, 1524, 3016, 3020, 3022, 3023, 3027, 3028, 3030, 3036, 3037, 3042, 3042, 3044, 3050, 3054, 3054, 3064, 3071, 3084, 3093, 3101, 3104, 3108, 3109, 3109, 3121, 3122, 3128, 3523
Zero-point energy: 11.248 eV
Entropy at 298.15 K (vibrations below 60 cm^-1 counted as 60): 630.1 J/(mol K)
Rotational constants (GHz): 0.580, 0.110, 0.105

CS[C@]1(S)CCC[C@H](CN)C1, C8H17NS2

Harmonic vibrations (cm^-1): 76, 83, 108, 138, 156, 177, 211, 224, 229, 246, 265, 284, 336, 364, 385, 398, 447, 492, 511, 596, 740, 787, 811, 840, 869, 890, 904, 914, 944, 971, 978, 992, 1001, 1042, 1074, 1097, 1113, 1146, 1151, 1185, 1218, 1246, 1287, 1305, 1317, 1324, 1344, 1350, 1374, 1386, 1394, 1402, 1428, 1472, 1483, 1487, 1494, 1496, 1504, 1518, 1659, 2699, 2979, 2998, 3008, 3018, 3024, 3044, 3046, 3055, 3068, 3079, 3092, 3112, 3140, 3146, 3502, 3588
Zero-point energy: 6.649 eV
Entropy at 298.15 K (vibrations below 60 cm^-1 counted as 60): 469.7 J/(mol K)
Rotational constants (GHz): 1.054, 0.613, 0.509